Computed geometry (gas phase, Å, at the energy minimum):

30
C7H16FN3O2S
H -1.594 0.997 1.269
H 2.060 0.290 1.960
H 0.738 2.549 1.984
F 0.327 -0.382 -2.668
H -1.709 -1.560 -3.608
N 0.371 0.815 3.167
H 2.059 -1.570 -1.205
H -0.854 2.500 2.773
N 1.527 -1.480 -0.350
H 1.178 -1.075 2.656
H 2.684 0.802 0.053
H -3.308 -1.700 -2.814
H 0.870 -2.251 -0.328
C 1.818 0.915 -0.593
N -0.618 1.211 1.123
H -2.622 -0.085 -3.141
O -1.230 -2.523 -1.042
H -0.650 0.928 -1.479
C -2.393 -1.117 -2.893
H 2.163 0.880 -1.626
C 1.068 -0.078 2.238
C 0.821 -0.209 -0.331
O -2.589 -0.561 -0.360
H 0.995 1.153 3.888
H 1.352 1.882 -0.412
C 0.122 -0.065 1.028
H -0.577 -0.895 1.138
C -0.087 1.894 2.295
S -1.679 -1.181 -1.281
C -0.244 -0.082 -1.443

Structure: C[C@](N)([C@@H](F)S(C)(=O)=O)[C@H]1CNCN1

33
C13H13BN4O2
C -0.694 -2.816 0.978
H -1.218 -1.899 1.204
C 2.284 2.010 0.677
H 0.779 4.535 0.497
C 0.543 -4.190 -0.523
N -0.623 -0.662 -0.913
C 1.613 -0.252 0.007
H -1.110 -2.296 -2.052
H -1.357 -0.171 -1.394
H 3.013 2.692 1.088
H -3.159 3.353 -1.258
N -1.076 2.214 -0.641
N 0.403 3.653 0.201
H 0.305 -5.761 2.301
B -1.890 4.608 -0.577
C 1.020 2.426 0.246
C 0.357 0.169 -0.412
O -1.554 5.886 -0.257
H 0.997 -4.363 -1.493
H 3.508 0.278 0.854
N 0.702 -5.162 0.376
C -0.845 3.479 -0.336
C -0.301 -1.983 -1.392
C 0.074 1.543 -0.284
H 1.884 -1.296 -0.057
H -0.938 -3.706 2.925
C -0.149 -3.004 -0.286
C -0.534 -3.815 1.929
O -3.102 4.301 -1.097
C 0.164 -4.965 1.582
C 2.547 0.660 0.540
H -2.262 6.507 -0.440
H 0.616 -1.974 -1.993

Structure: OB(O)c1nc2c(NCc3cccnc3)cccc2[nH]1

37
C10H20N2O4S
H -1.447 2.525 -0.027
O 1.948 -1.711 -2.356
C -1.864 1.525 0.118
H 0.386 2.746 3.564
H -2.043 1.001 -1.944
H -2.948 1.640 0.167
H -0.246 -1.285 0.919
C -1.499 0.638 -1.067
H 1.463 0.602 3.290
H 0.381 1.668 -1.114
C -0.002 0.678 -1.391
C 0.398 0.641 3.067
O 1.763 -1.096 1.361
H -0.678 -4.060 -1.887
C 0.882 -0.358 -0.668
H -0.543 -1.605 -2.602
H 1.294 -2.460 -0.566
H -0.447 1.737 4.755
H -0.406 1.236 -3.289
H 0.676 1.590 1.173
C -0.244 1.868 3.695
H -1.886 0.023 1.635
S -1.813 2.114 2.806
N 0.132 0.503 -2.841
H -0.075 -0.262 3.469
H 1.883 -0.052 -3.237
H 1.941 -2.585 -2.758
C 0.966 -1.745 -1.320
H 1.573 -1.440 2.235
H -1.832 -0.388 -0.903
O 1.472 0.825 -3.227
N -0.319 -2.193 -1.801
C -1.375 0.972 1.445
O -0.090 -3.492 -2.388
C 0.132 0.724 1.565
C 0.561 -0.547 0.818
H 1.904 0.024 -0.694

Structure: ON[C@@H](O)[C@@H]1[C@@H](O)[C@@H]2CCS[C@H]2CC[C@@H]1NO